**Reaction enthalpies from bond strengths, computed (isolated molecules, 298.15 K, bond dissociation enthalpies in kJ/mol, ±2 kJ/mol)**

COC(=O)CN=CN + O (water) -> COC(=O)O + CN=CN: ΔH -6.0 kJ/mol
  broken: C-C in COC(=O)CN=CN 338.0, O-H in O (water) 496.4
  formed: C-O in COC(=O)O 468.3, C-H in CN=CN 372.1

COCC=NCBr + ClCl (chlorine) -> COCCl + ClC=NCBr: ΔH -107.6 kJ/mol
  broken: C-C in COCC=NCBr 364.0, Cl-Cl in ClCl (chlorine) 242.0
  formed: C-Cl in COCCl 349.0, C-Cl in ClC=NCBr 364.6

COCC=NCC(C)=O + Br (hydrogen bromide) -> CC(=O)CBr + COCC=N: ΔH 9.8 kJ/mol
  broken: C-N in COCC=NCC(C)=O 286.2, Br-H in Br (hydrogen bromide) 364.7
  formed: C-Br in CC(=O)CBr 261.6, N-H in COCC=N 379.5